Calculated positions (Å), relaxed molecules. Atoms in no particular order

| atom | x (Å) | y (Å) | z (Å) |
| --- | --- | --- | --- |
| H1 | -1.372 | 2.959 | 0.630 |
| C2 | -0.907 | 2.063 | 0.244 |
| C3 | 0.801 | 0.369 | 0.389 |
| H4 | 1.209 | -1.588 | 3.121 |
| C5 | 0.272 | -0.243 | -0.743 |
| C6 | -0.848 | 0.285 | -1.390 |
| H7 | 2.175 | 0.253 | 2.026 |
| N8 | -3.318 | 0.516 | -3.703 |
| C9 | -1.434 | 1.453 | -0.884 |
| O10 | 1.958 | -1.624 | 1.190 |
| H11 | 0.733 | -1.150 | -1.114 |
| C12 | 2.023 | -0.222 | 1.049 |
| N13 | -2.404 | 0.072 | -3.190 |
| H14 | 1.025 | -3.100 | 2.203 |
| C15 | 0.988 | -2.016 | 2.138 |
| H16 | 2.905 | -0.029 | 0.440 |
| H17 | 0.603 | 1.995 | 1.775 |
| H18 | -0.934 | -1.294 | -2.975 |
| H19 | -2.302 | 1.880 | -1.368 |
| H20 | -0.016 | -1.706 | 1.838 |
| C21 | 0.205 | 1.524 | 0.886 |
| C22 | -1.363 | -0.396 | -2.564 |

Bonds of each atom but hydrogen, with their lengths:
C2: H1 1.081, C9 1.386, C21 1.393
C3: C5 1.391, C12 1.509, C21 1.391
C5: C3 1.391, C6 1.397, H11 1.083
C6: C5 1.397, C9 1.401, C22 1.452
N8: N13 1.138
C9: C2 1.386, C6 1.401, H19 1.082
O10: C12 1.411, C15 1.412
C12: C3 1.509, H7 1.097, O10 1.411, H16 1.089
N13: N8 1.138, C22 1.302
C15: H4 1.095, O10 1.412, H14 1.087, H20 1.093
C21: C2 1.393, C3 1.391, H17 1.082
C22: C6 1.452, N13 1.302, H18 1.077

Double bonds: N8=N13, N13=C22
Aromatic bonds: C2:C9, C2:C21, C3:C5, C3:C21, C5:C6, C6:C9

SMILES: COCc1cccc(C=[N+]=[N-])c1

Atoms in the order of the SMILES: C15, O10, C12, C3, C21, C2, C9, C6, C22, N13, N8, C5

| atom | x (Å) | y (Å) | z (Å) |
| --- | --- | --- | --- |
| H1 | -1.075 | 0.682 | 1.136 |
| H2 | -1.803 | -1.626 | -0.760 |
| H3 | 0.473 | -0.889 | -1.067 |
| H4 | 2.570 | -0.258 | -1.391 |
| C5 | -1.957 | -0.889 | 0.019 |
| H6 | 3.458 | 2.058 | 0.423 |
| H7 | -5.300 | -0.832 | 1.580 |
| C8 | -3.240 | -0.857 | 0.627 |
| C9 | 3.544 | 1.299 | -0.340 |
| C10 | 0.342 | -0.134 | -0.284 |
| C11 | -0.950 | -0.064 | 0.362 |
| C12 | 2.502 | 0.513 | -0.625 |
| H13 | 4.480 | 1.187 | -0.864 |
| N14 | 1.292 | 0.658 | 0.055 |
| C15 | -4.338 | -0.848 | 1.130 |

Bonds of each atom but hydrogen, with their lengths:
C5: H2 1.083, C8 1.420, C11 1.346
C8: C5 1.420, C15 1.208
C9: H6 1.080, C12 1.336, H13 1.079
C10: H3 1.096, C11 1.446, N14 1.282
C11: H1 1.082, C5 1.346, C10 1.446
C12: H4 1.089, C9 1.336, N14 1.396
N14: C10 1.282, C12 1.396
C15: H7 1.062, C8 1.208

Double bonds: C5=C11, C9=C12, C10=N14
Triple bond: C8#C15

SMILES: C#C/C=C/C=N/C=C

Atoms in the order of the SMILES: C15, C8, C5, C11, C10, N14, C12, C9